## Enthalpies of homolysis of CCc1coc(F)n1 (computed, isolated molecules, 298.15 K, ±0.02 eV)

bond	radicals formed	enthalpy of homolysis (eV)
C-C	[CH3] + [CH2]c1coc(F)n1	3.412
C-H	C[CH]c1coc(F)n1 + [H]	3.813
C-H	[CH2]Cc1coc(F)n1 + [H]	4.433
C-C	[CH2]C + Fc1n[c]co1	4.843
C-H	CCc1[c]oc(F)n1 + [H]	5.302
C-F	CCc1co[c]n1 + [F]	5.692